## Bonds broken and formed, computed (gas phase, 298.15 K, bond dissociation enthalpies in kcal/mol, ±0.5 kcal/mol)

FC(F)(F)C1CCN(Br)CC1 + OO -> OC1CCN(Br)CC1 + OC(F)(F)F: ΔH -59.7 kcal/mol
  broken: C-C in FC(F)(F)C1CCN(Br)CC1 100.5, O-O in OO 50.1
  formed: C-O in OC1CCN(Br)CC1 95.7, C-O in OC(F)(F)F 114.6

C=CCOC(=O)NCC1CC1 + Cl -> C=CCOC(=O)NCC1CC1Cl + [H][H]: ΔH 15.7 kcal/mol
  broken: C-H in C=CCOC(=O)NCC1CC1 109.2, Cl-H in Cl 103.0
  formed: C-Cl in C=CCOC(=O)NCC1CC1Cl 92.4, H-H in [H][H] 104.1

CC(C)c1cnccc1Cl + OO -> O + CC(C)c1cncc(O)c1Cl: ΔH -67.4 kcal/mol
  broken: H-C in CC(C)c1cnccc1Cl 114.5, O-O in OO 50.1
  formed: H-O in O 118.6, C-O in CC(C)c1cncc(O)c1Cl 113.4

CC(=O)NNC(=O)O + N -> CC(=O)NNC(N)=O + O: ΔH -1.6 kcal/mol
  broken: C-O in CC(=O)NNC(=O)O 109.3, N-H in N 107.2
  formed: C-N in CC(=O)NNC(N)=O 99.5, O-H in O 118.6